Computed conformers (gas phase, atoms numbered as in the SMILES, hydrogens last, from a machine-learned potential, ±0.4 kJ/mol)

C=C[C@H](OC/C=C/F)C(C)=O:

conformer: shape | ΔE (kJ/mol)
1: C1-C2-C3-O4 3°; C2-C3-O4-C5 164°; C3-O4-C5-C6 177°; O4-C5-C6-C7 -119°; C2-C3-C9-C10 87° | 0.0
2: C1-C2-C3-O4 10°; C2-C3-O4-C5 82°; C3-O4-C5-C6 -172°; O4-C5-C6-C7 2°; C2-C3-C9-C10 99° | 0.1
3: C1-C2-C3-O4 11°; C2-C3-O4-C5 83°; C3-O4-C5-C6 -172°; O4-C5-C6-C7 -114°; C2-C3-C9-C10 98° | 0.2
4: C1-C2-C3-O4 2°; C2-C3-O4-C5 159°; C3-O4-C5-C6 -83°; O4-C5-C6-C7 -7°; C2-C3-C9-C10 93° | 1.7
5: C1-C2-C3-O4 -133°; C2-C3-O4-C5 70°; C3-O4-C5-C6 -178°; O4-C5-C6-C7 2°; C2-C3-C9-C10 94° | 4.1

C=C[C@H](OC/C=C\F)C(C)=O:

1: C1-C2-C3-O4 3°; C2-C3-O4-C5 164°; C3-O4-C5-C6 177°; O4-C5-C6-C7 -121°; C2-C3-C9-C10 91° | 0.0
2: C1-C2-C3-O4 1°; C2-C3-O4-C5 160°; C3-O4-C5-C6 -76°; O4-C5-C6-C7 120°; C2-C3-C9-C10 95° | 0.4
3: C1-C2-C3-O4 4°; C2-C3-O4-C5 164°; C3-O4-C5-C6 176°; O4-C5-C6-C7 130°; C2-C3-C9-C10 88° | 1.7
4: C1-C2-C3-O4 -144°; C2-C3-O4-C5 168°; C3-O4-C5-C6 179°; O4-C5-C6-C7 -122°; C2-C3-C9-C10 79° | 5.0
5: C1-C2-C3-O4 -113°; C2-C3-O4-C5 73°; C3-O4-C5-C6 -178°; O4-C5-C6-C7 -124°; C2-C3-C9-C10 157° | 5.4

C=C[C@H](OC/C=C/F)N(C)C:

1: C1-C2-C3-O4 3°; C2-C3-O4-C5 87°; C3-O4-C5-C6 77°; O4-C5-C6-C7 -119°; C2-C3-N9-C10 -169° | 0.0
2: C1-C2-C3-O4 4°; C2-C3-O4-C5 86°; C3-O4-C5-C6 -172°; O4-C5-C6-C7 2°; C2-C3-N9-C10 -169° | 1.2
3: C1-C2-C3-O4 -137°; C2-C3-O4-C5 169°; C3-O4-C5-C6 -179°; O4-C5-C6-C7 -120°; C2-C3-N9-C10 52° | 2.6
4: C1-C2-C3-O4 5°; C2-C3-O4-C5 87°; C3-O4-C5-C6 -172°; O4-C5-C6-C7 -115°; C2-C3-N9-C10 -169° | 2.6
5: C1-C2-C3-O4 -136°; C2-C3-O4-C5 170°; C3-O4-C5-C6 179°; O4-C5-C6-C7 1°; C2-C3-N9-C10 53° | 3.1

C=C[C@H](OC/C=C\F)N(C)C:

1: C1-C2-C3-O4 4°; C2-C3-O4-C5 87°; C3-O4-C5-C6 78°; O4-C5-C6-C7 -118°; C2-C3-N9-C10 65° | 0.0
2: C1-C2-C3-O4 6°; C2-C3-O4-C5 84°; C3-O4-C5-C6 -178°; O4-C5-C6-C7 129°; C2-C3-N9-C10 -169° | 1.8
3: C1-C2-C3-O4 6°; C2-C3-O4-C5 87°; C3-O4-C5-C6 -176°; O4-C5-C6-C7 -123°; C2-C3-N9-C10 65° | 2.5
4: C1-C2-C3-O4 -137°; C2-C3-O4-C5 170°; C3-O4-C5-C6 -177°; O4-C5-C6-C7 -132°; C2-C3-N9-C10 -75° | 3.2
5: C1-C2-C3-O4 -121°; C2-C3-O4-C5 74°; C3-O4-C5-C6 177°; O4-C5-C6-C7 -126°; C2-C3-N9-C10 60° | 6.3

C=C[C@H](OC/C=C/F)OC(C)=O:

1: C1-C2-C3-O4 -125°; C2-C3-O4-C5 169°; C3-O4-C5-C6 90°; O4-C5-C6-C7 -129°; C2-C3-O9-C10 -138° | 0.0
2: C1-C2-C3-O4 131°; C2-C3-O4-C5 166°; C3-O4-C5-C6 90°; O4-C5-C6-C7 -129°; C2-C3-O9-C10 -138° | 1.1
3: C1-C2-C3-O4 -127°; C2-C3-O4-C5 170°; C3-O4-C5-C6 -171°; O4-C5-C6-C7 -119°; C2-C3-O9-C10 -138° | 3.5
4: C1-C2-C3-O4 -126°; C2-C3-O4-C5 171°; C3-O4-C5-C6 -174°; O4-C5-C6-C7 1°; C2-C3-O9-C10 -137° | 4.2
5: C1-C2-C3-O4 -137°; C2-C3-O4-C5 171°; C3-O4-C5-C6 180°; O4-C5-C6-C7 117°; C2-C3-O9-C10 -90° | 4.7

C=C[C@H](OC/C=C\F)OC(C)=O:

1: C1-C2-C3-O4 -4°; C2-C3-O4-C5 178°; C3-O4-C5-C6 -61°; O4-C5-C6-C7 112°; C2-C3-O9-C10 -91° | 0.0
2: C1-C2-C3-O4 -137°; C2-C3-O4-C5 171°; C3-O4-C5-C6 -176°; O4-C5-C6-C7 -131°; C2-C3-O9-C10 -90° | 2.5
3: C1-C2-C3-O4 -136°; C2-C3-O4-C5 174°; C3-O4-C5-C6 101°; O4-C5-C6-C7 -117°; C2-C3-O9-C10 -94° | 4.5
4: C1-C2-C3-O4 3°; C2-C3-O4-C5 90°; C3-O4-C5-C6 69°; O4-C5-C6-C7 -130°; C2-C3-O9-C10 -159° | 6.2